# Geometry, calculated (isolated molecules, Å, at the energy minimum)

29
C9H14N2O3S
C 0.2164 -0.0581 0.0007
O -1.9252 2.3510 2.1958
N 0.3973 0.8199 -3.6066
C 0.7467 -2.3947 0.3361
H 1.5918 -2.5182 -0.3535
C 1.9240 -0.7054 1.5551
H -2.3846 -0.1656 3.4533
H -2.9120 -0.1883 1.7444
H 0.8810 -3.1031 1.1521
C -0.6659 1.9379 -1.7667
H 1.8548 0.2840 1.9906
C -2.0598 -0.2268 2.4166
H 2.1177 -1.4207 2.3528
H 1.0384 -0.9842 -1.7573
H -1.0007 2.7091 -2.4472
C 0.4878 -0.1454 -1.3653
H 1.5702 -0.4079 -4.4199
N 0.6597 -1.0592 0.9054
C -0.9603 2.0213 -0.4187
H -0.3665 1.1621 -4.1749
O 0.6785 -0.4896 -4.0729
C 0.0553 0.8430 -2.2426
H -1.4435 -1.1046 2.2482
O 0.0561 1.1394 3.0422
S -1.0634 1.2037 2.1479
C -0.5294 1.0364 0.4686
H -1.5470 2.8409 -0.0314
H 2.7559 -0.7406 0.8392
H -0.1732 -2.6366 -0.1919

Structure: CN(C)c1cc(NO)ccc1S(C)(=O)=O

48
C17H24FN3O2S
C 1.1262 0.7980 -1.7420
H 3.8555 -0.9746 -0.7482
S 0.2768 -1.9668 -0.5766
H -3.5647 0.0275 3.1651
H -3.7129 3.6969 3.6850
F -3.0675 3.3854 0.1151
C -0.0059 1.3284 1.9188
H 0.1217 0.5998 -1.3677
C 1.7592 -3.9635 -2.6116
C 0.2506 2.0922 0.7779
C -2.3458 2.0179 1.9186
C -2.0672 2.7340 0.7466
C -3.8790 1.0166 3.4903
H 2.2351 2.4754 0.9268
H 1.5945 0.3192 1.8694
H 2.9847 -1.8775 0.5218
H -0.2829 -3.9555 -2.6251
C 0.3209 -3.7885 -0.7082
C 2.8739 -1.1718 -0.2990
H -1.4168 0.7280 3.3773
O 0.9662 0.6198 2.5488
H 3.1707 -2.3881 -2.8987
N -3.6518 1.9827 2.4359
H 1.7971 -4.3417 -3.6340
H -4.9460 0.9885 3.7018
H -5.2640 3.1718 3.0010
C 1.8851 -1.5901 -1.3614
C -0.8076 2.7931 0.1993
C 1.7469 -0.4301 -2.3563
N 1.5608 2.2256 0.2151
H 0.2273 -1.6477 -3.3741
H -4.0853 3.9848 1.9725
H 1.0806 1.6497 -2.4215
C 1.2941 -1.4413 -3.4261
H 2.5159 -4.5101 -2.0419
H 1.5943 -1.2560 -4.4549
C 2.1191 -2.4872 -2.6127
C 2.0669 1.1610 -0.5875
H 2.7782 -0.1699 -2.6290
C -4.2018 3.2856 2.7920
H -3.3528 1.2660 4.4222
H -0.6194 -4.1165 -0.2703
N 0.4655 -4.3076 -2.0409
H 3.0294 1.4795 -1.0019
H -0.6380 3.3859 -0.6877
C -1.2806 1.3163 2.4832
O 2.3550 0.0273 0.2885
H 1.1376 -4.1726 -0.0960

Structure: CN(C)c1cc(O)c(N[C@@H]2C[C@@H]3C[C@@H]4CNCS[C@@]43CO2)cc1F

48
C17H24FN3O2S
H 0.1971 -3.4087 -2.0714
F 2.3528 4.1810 -0.2200
N -3.6973 -3.4239 -0.3439
H -3.7591 -4.8080 -1.8850
H 2.3100 2.8608 4.1453
H -0.6384 -0.3103 0.0955
N 2.5427 -0.4970 -1.1338
H -4.5505 -2.9980 -0.6835
C 0.4696 -0.3521 -2.4702
C 1.4802 3.4904 3.8329
H 1.5169 4.4179 4.4006
C -2.3722 -1.4333 -0.7055
C -1.4404 -0.2094 -0.6293
H -1.6509 -0.1478 -2.8002
C 2.3740 1.8822 -0.6391
H 0.6923 5.6751 2.6319
C 2.1478 2.9246 0.2273
H -0.4825 -3.5400 -0.4470
H 1.9151 -1.9688 -2.3997
H -3.2458 -1.1009 -1.2747
C 1.7712 2.7239 1.5629
N 1.6033 3.8153 2.4273
C -3.0511 -4.1230 -1.4256
C -1.4270 -2.0488 -1.7510
H -2.2270 -4.7093 -1.0248
H 1.4496 -1.5159 0.8922
C -0.2145 -2.8377 -1.2325
C 1.4696 -1.2395 -1.7167
H -2.0827 -2.8850 0.8810
H 0.5377 2.9793 4.0750
O 1.7025 -0.9219 1.6187
H 0.7285 5.0612 0.9803
H 0.5980 -0.5198 -3.5400
C -2.8907 -2.3939 0.3354
C -0.9750 -0.5967 -2.0720
C 0.5915 4.7818 2.0182
H -1.9177 0.7621 -0.5160
C 2.2294 0.5586 -0.2185
H 1.3348 1.1604 2.9824
C 1.8539 0.3278 1.1071
H 2.7106 2.0899 -1.6446
H 0.7042 0.6951 -2.2824
S -2.3794 -3.1266 -2.8522
O 0.8064 -2.0138 -0.6921
C 1.6339 1.3980 1.9735
H -3.5275 -1.9077 1.0737
H -0.4221 4.3806 2.1500
H 3.2283 -1.1280 -0.7397

Structure: CN(C)c1cc(O)c(N[C@@H]2C[C@@H]3C[C@@H]4CNCS[C@]43CO2)cc1F

48
C17H24FN3O2S
C -1.8222 -4.7529 3.0934
O -1.1952 1.5201 -0.4447
S 0.5451 3.5217 -2.4641
H -2.8546 -4.4194 3.0201
H 1.6962 4.5027 1.0454
H 1.0509 0.4069 -2.6540
H -1.0760 3.5767 -0.3041
H -0.2769 2.6522 0.9910
H -0.0908 5.2292 -0.8872
H -2.0850 0.5057 0.6158
F -0.6194 -4.9743 -0.9347
H 2.9179 1.3362 0.8285
C 2.7188 1.6185 -0.2027
C -1.3345 -3.7328 0.9621
C 0.7563 5.1548 -1.5672
N -1.7186 -0.4005 -1.6839
H -2.6789 -0.0950 -1.7598
H 0.6409 5.9089 -2.3413
C -1.5670 -1.4779 -0.7522
H -2.0509 -2.3677 2.4689
H 0.8076 0.9211 0.3014
C 2.2941 3.0874 -0.4935
C -1.9092 -1.3853 0.5998
C 2.3702 4.4324 0.1891
N 1.9665 5.4269 -0.8268
H 0.0061 -6.4457 2.3267
C 0.0853 -5.4767 1.8375
H -1.8078 -5.7341 3.5635
C -1.0093 -3.7971 -0.4006
H 0.4866 -5.6254 0.8422
H -1.0422 1.3442 -2.4957
C -0.4501 2.7129 -0.0872
C 0.6600 0.2703 -1.6451
C 1.2886 1.1930 -0.6387
C -1.1162 -2.7097 -1.2329
H 0.7802 -4.8516 2.4138
C -0.8330 0.7115 -1.6356
H -0.8814 -2.8159 -2.2822
H 2.7340 5.5482 -1.4747
H 3.3705 4.6988 0.5284
H -1.2707 -4.0566 3.7404
C -1.7881 -2.5008 1.4310
N -1.2417 -4.8752 1.7724
H 3.5599 1.3131 -0.8204
H 0.7495 -0.7792 -1.3720
H 2.7612 3.2698 -1.4607
C 0.8529 2.6580 -0.8723
O -2.3796 -0.2475 1.1634

Structure: CN(C)c1cc(O)c(N[C@@H]2C[C@H]3C[C@@H]4CNCS[C@@]34CO2)cc1F

38
C17H17N3O
H 4.2110 -1.1361 -1.9769
H -2.3046 1.6975 -0.2159
H -0.4742 -4.4672 -0.4812
H 1.9792 0.6396 -2.6576
H -2.3020 3.2414 -2.1991
C -1.6407 3.4075 -1.3601
H 2.6969 -1.8556 -2.5508
C 3.2436 -1.5189 -1.6592
N 2.5495 -0.4712 -0.9408
H -1.2674 2.4773 2.8035
C 0.6739 0.1298 0.4658
H 1.2596 -2.8622 -1.0579
C -0.5016 -0.1660 1.0961
O -1.1999 0.7176 1.8724
C -0.7672 2.8409 0.7611
C 1.3366 -0.8431 -0.3404
H 2.0525 1.5688 -1.1553
C -0.9878 -3.7200 0.1096
C -0.6701 2.0168 2.0178
H 1.1325 1.0981 0.5797
N -0.8413 4.4649 -1.4807
H -2.5878 -5.0167 0.6493
H -2.8108 -1.0358 2.2221
C -2.3091 -1.7884 1.6323
H 0.3661 1.9770 2.3646
C -1.0955 -1.4586 0.9898
N 0.0118 4.7446 -0.4958
C 0.7918 -2.1007 -0.4528
C -0.4175 -2.4285 0.2151
C -1.6481 2.5550 -0.2589
H 0.7712 4.2510 1.3284
C -2.1683 -4.0247 0.7407
H 3.5451 1.0622 -1.9366
H -3.7656 -3.2995 2.0029
H 3.4083 -2.3728 -1.0063
C 0.0444 3.9616 0.5785
C 2.5227 0.7648 -1.7123
C -2.8372 -3.0508 1.5090

Structure: CN(C)c1cc(OCc2ccnnc2)c2ccccc2c1

40
C13H20N4O2S
H 2.2592 1.2932 0.2529
H -6.0071 -0.0484 -1.7437
C 2.3017 0.5340 1.0186
H -2.5681 -1.6148 -1.5869
H -3.9366 0.8573 -2.7393
N 4.6617 0.0893 0.6822
H 3.9668 1.1222 -1.0062
H -4.1749 -0.7959 -3.2748
H 5.7786 -1.4521 1.5368
H -0.8566 -1.1859 0.2422
H 6.6718 -0.3480 0.4735
C -3.9546 -0.1824 -2.4007
C 1.1698 0.1671 1.7018
H -3.3396 -0.9541 0.7859
H 6.2193 0.1513 2.1182
H -5.4641 0.3036 0.6731
H -5.1208 -1.4088 -1.0772
S -0.3946 0.9141 1.3336
C 5.9037 -0.4171 1.2391
C -2.2460 0.2687 -0.6022
H 0.4296 -1.1214 3.2829
C 4.7381 1.2007 -0.2414
O 0.3332 1.0523 -1.6680
H -3.1113 0.6962 1.3373
C 3.5008 -0.1335 1.3597
H 5.7026 1.1671 -0.7387
C -2.5813 -0.5520 -1.8501
C -5.0388 -0.3508 -1.3437
H -1.8229 -0.4032 -2.6200
N 3.5524 -1.0217 2.3673
N 2.4479 -1.3514 3.0279
C -3.3340 0.0911 0.4586
N 0.1498 -0.0368 -1.1501
C -4.7067 0.4578 -0.0961
H -2.1845 1.3253 -0.8803
C 1.2865 -0.8002 2.7079
H 4.6391 2.1698 0.2589
H -4.7180 1.5232 -0.3434
O 0.7328 -1.0676 -1.4468
C -0.8847 -0.1382 -0.0487

Structure: CN(C)c1cc(S[C@@H](C2CCCCC2)[N+](=O)[O-])cnn1